Bond dissociation enthalpies, calculated (gas phase, 298.15 K, ±0.6 kcal/mol):

NCc1cccc(NC(=O)CC(=O)O)c1

bond: radicals formed; bond dissociation enthalpy (kcal/mol)
- C-N: [NH2] + [CH2]c1cccc(NC(=O)CC(=O)O)c1; 73.4
- C-C: [CH2]N + O=C(O)CC(=O)Nc1c[c]ccc1; 95.3
- C-N: NCc1c[c]ccc1 + [NH]C(=O)CC(=O)O; 113.0
- C-N: [NH]c1cccc(CN)c1 + O=[C]CC(=O)O; 87.0
- C-C: NCc1cccc(N[C]=O)c1 + [CH2]C(=O)O; 83.7
- C-C: [CH2]C(=O)Nc1cccc(CN)c1 + O=[C]O; 89.1
- C-O: NCc1cccc(NC(=O)C[C]=O)c1 + [OH]; 110.5
- N-H: [NH]Cc1cccc(NC(=O)CC(=O)O)c1 + [H]; 100.4
- C-H: N[CH]c1cccc(NC(=O)CC(=O)O)c1 + [H]; 80.3
- C-H: NCc1[c]ccc(NC(=O)CC(=O)O)c1 + [H]; 113.2
- C-H: NCc1c[c]cc(NC(=O)CC(=O)O)c1 + [H]; 112.7
- C-H: NCc1cc[c]c(NC(=O)CC(=O)O)c1 + [H]; 113.7
- N-H: NCc1cccc([N]C(=O)CC(=O)O)c1 + [H]; 97.8
- C-H: NCc1cccc(NC(=O)[CH]C(=O)O)c1 + [H]; 92.2
- O-H: NCc1cccc(NC(=O)CC([O])=O)c1 + [H]; 111.9
- C-H: NCc1[c]c(NC(=O)CC(=O)O)ccc1 + [H]; 112.6

NCc1cccc(NC(=O)CC(F)(F)F)c1

- C-N: [NH2] + [CH2]c1cccc(NC(=O)CC(F)(F)F)c1; 73.7
- C-C: [CH2]N + O=C(CC(F)(F)F)Nc1c[c]ccc1; 95.8
- C-N: NCc1c[c]ccc1 + [NH]C(=O)CC(F)(F)F; 111.9
- C-N: [NH]c1cccc(CN)c1 + O=[C]CC(F)(F)F; 84.8
- C-C: NCc1cccc(N[C]=O)c1 + [CH2]C(F)(F)F; 87.3
- C-C: [CH2]C(=O)Nc1cccc(CN)c1 + F[C](F)F; 94.3
- C-F: NCc1cccc(NC(=O)C[C](F)F)c1 + [F]; 126.4
- N-H: [NH]Cc1cccc(NC(=O)CC(F)(F)F)c1 + [H]; 100.8
- C-H: N[CH]c1cccc(NC(=O)CC(F)(F)F)c1 + [H]; 80.8
- C-H: NCc1[c]ccc(NC(=O)CC(F)(F)F)c1 + [H]; 113.3
- C-H: NCc1c[c]cc(NC(=O)CC(F)(F)F)c1 + [H]; 112.7
- C-H: NCc1cc[c]c(NC(=O)CC(F)(F)F)c1 + [H]; 113.7
- N-H: NCc1cccc([N]C(=O)CC(F)(F)F)c1 + [H]; 96.6
- C-H: NCc1cccc(NC(=O)[CH]C(F)(F)F)c1 + [H]; 99.7
- C-H: NCc1[c]c(NC(=O)CC(F)(F)F)ccc1 + [H]; 113.0

NCc1cccc(NC(=O)CC2CC2)c1

- C-N: [NH2] + [CH2]c1cccc(NC(=O)CC2CC2)c1; 73.3
- C-C: [CH2]N + O=C(CC1CC1)Nc1c[c]ccc1; 95.2
- C-N: NCc1c[c]ccc1 + [NH]C(=O)CC1CC1; 111.0
- C-N: [NH]c1cccc(CN)c1 + O=[C]CC1CC1; 83.9
- C-C: NCc1cccc(N[C]=O)c1 + [CH2]C1CC1; 84.8
- C-C: [CH2]C(=O)Nc1cccc(CN)c1 + [CH]1CC1; 95.0
- N-H: [NH]Cc1cccc(NC(=O)CC2CC2)c1 + [H]; 99.7
- C-H: N[CH]c1cccc(NC(=O)CC2CC2)c1 + [H]; 79.2
- C-H: NCc1[c]ccc(NC(=O)CC2CC2)c1 + [H]; 114.2
- C-H: NCc1c[c]cc(NC(=O)CC2CC2)c1 + [H]; 112.4
- C-H: NCc1cc[c]c(NC(=O)CC2CC2)c1 + [H]; 113.1
- N-H: NCc1cccc([N]C(=O)CC2CC2)c1 + [H]; 96.2
- C-H: NCc1cccc(NC(=O)[CH]C2CC2)c1 + [H]; 91.2
- C-H: NCc1cccc(NC(=O)C[C]2CC2)c1 + [H]; 106.2
- C-H: NCc1cccc(NC(=O)CC2[CH]C2)c1 + [H]; 109.1
- C-H: NCc1[c]c(NC(=O)CC2CC2)ccc1 + [H]; 112.9

NCc1cccc(NC(=O)CF)c1

- C-N: [NH2] + [CH2]c1cccc(NC(=O)CF)c1; 73.6
- C-C: [CH2]N + O=C(CF)Nc1c[c]ccc1; 95.7
- C-N: NCc1c[c]ccc1 + [NH]C(=O)CF; 114.8
- C-N: [NH]c1cccc(CN)c1 + O=[C]CF; 87.1
- C-C: NCc1cccc(N[C]=O)c1 + [CH2]F; 88.7
- C-F: [CH2]C(=O)Nc1cccc(CN)c1 + [F]; 108.2
- N-H: [NH]Cc1cccc(NC(=O)CF)c1 + [H]; 99.9
- C-H: N[CH]c1cccc(NC(=O)CF)c1 + [H]; 80.8
- C-H: NCc1[c]ccc(NC(=O)CF)c1 + [H]; 113.3
- C-H: NCc1c[c]cc(NC(=O)CF)c1 + [H]; 112.6
- C-H: NCc1cc[c]c(NC(=O)CF)c1 + [H]; 113.7
- N-H: NCc1cccc([N]C(=O)CF)c1 + [H]; 99.8
- C-H: NCc1cccc(NC(=O)[CH]F)c1 + [H]; 95.2
- C-H: NCc1[c]c(NC(=O)CF)ccc1 + [H]; 113.1

NCc1cccc(NC(=O)CS)c1

- C-N: [NH2] + [CH2]c1cccc(NC(=O)CS)c1; 73.6
- C-C: [CH2]N + O=C(CS)Nc1c[c]ccc1; 95.6
- C-N: NCc1c[c]ccc1 + [NH]C(=O)CS; 112.3
- C-N: [NH]c1cccc(CN)c1 + O=[C]CS; 85.1
- C-C: NCc1cccc(N[C]=O)c1 + [CH2]S; 81.5
- C-S: [CH2]C(=O)Nc1cccc(CN)c1 + [SH]; 71.3
- N-H: [NH]Cc1cccc(NC(=O)CS)c1 + [H]; 99.8
- C-H: N[CH]c1cccc(NC(=O)CS)c1 + [H]; 80.3
- C-H: NCc1[c]ccc(NC(=O)CS)c1 + [H]; 113.2
- C-H: NCc1c[c]cc(NC(=O)CS)c1 + [H]; 112.5
- C-H: NCc1cc[c]c(NC(=O)CS)c1 + [H]; 113.7
- N-H: NCc1cccc([N]C(=O)CS)c1 + [H]; 97.5
- C-H: NCc1cccc(NC(=O)[CH]S)c1 + [H]; 88.2
- S-H: NCc1cccc(NC(=O)C[S])c1 + [H]; 87.0
- C-H: NCc1[c]c(NC(=O)CS)ccc1 + [H]; 113.5

NCc1cccc(NC(=O)Cc2ccccc2)c1

- C-N: [NH2] + [CH2]c1cccc(NC(=O)Cc2ccccc2)c1; 73.5
- C-C: [CH2]N + O=C(Cc1ccccc1)Nc1c[c]ccc1; 95.3
- C-N: NCc1c[c]ccc1 + [NH]C(=O)Cc1ccccc1; 111.8
- C-N: [NH]c1cccc(CN)c1 + O=[C]Cc1ccccc1; 85.2
- C-C: NCc1cccc(N[C]=O)c1 + [CH2]c1ccccc1; 76.1
- C-C: [CH2]C(=O)Nc1cccc(CN)c1 + [c]1ccccc1; 99.9
- N-H: [NH]Cc1cccc(NC(=O)Cc2ccccc2)c1 + [H]; 100.3
- C-H: N[CH]c1cccc(NC(=O)Cc2ccccc2)c1 + [H]; 79.4
- C-H: NCc1[c]ccc(NC(=O)Cc2ccccc2)c1 + [H]; 113.1
- C-H: NCc1c[c]cc(NC(=O)Cc2ccccc2)c1 + [H]; 112.6
- C-H: NCc1cc[c]c(NC(=O)Cc2ccccc2)c1 + [H]; 113.5
- N-H: NCc1cccc([N]C(=O)Cc2ccccc2)c1 + [H]; 98.0
- C-H: NCc1cccc(NC(=O)[CH]c2ccccc2)c1 + [H]; 88.8
- C-H: NCc1cccc(NC(=O)Cc2[c]cccc2)c1 + [H]; 112.8
- C-H: NCc1cccc(NC(=O)Cc2c[c]ccc2)c1 + [H]; 112.8
- C-H: NCc1cccc(NC(=O)Cc2cc[c]cc2)c1 + [H]; 113.0
- C-H: NCc1[c]c(NC(=O)Cc2ccccc2)ccc1 + [H]; 112.6